**Calculated enthalpies of isomers (isolated molecules, 298.15 K)**

C14H16N2O2 (±0.8 kcal/mol):

| isomer | ΔH relative to the lowest isomer listed (kcal/mol) |
| --- | --- |
| CN(Cc1ccc(N)cc1)C(=O)Cc1ccco1 | 0.0 |
| CO/C(CCC(C)=O)=N/Cc1ccc(C#N)cc1 | 7.4 |
| CC(C)(C)CC(=O)O/N=C/c1ccc(C#N)cc1 | 22.3 |
| CC(C)(C)/C=N/OC(=O)Cc1ccc(C#N)cc1 | 23.2 |

C6H9NO2 (±0.19 kcal/mol):

| isomer | ΔH relative to the lowest isomer listed (kcal/mol) |
| --- | --- |
| N#C[C@H]1C[C@H](CO)CO1 | 0.0 |
| N#C[C@H]1C[C@@H](CO)CO1 | 0.2 |